## Computed isomers of C12H18BrF3N4O2 (isolated molecules, 298.15 K, ±1.3 kJ/mol)

isomer: relative enthalpy (kJ/mol)
FC(F)(F)O[C@@]12NCC[C@]1(/N=C/[C@@H]1CCNC[C@@H]1Br)OCN2: 0.0
FC(F)(F)O[C@@]12NCC[C@]1(/N=C/[C@H]1CCNC[C@H]1Br)OCN2: 9.9
FC(F)(F)O[C@@]12NCC[C@@]1(/N=C/[C@@H]1CCNC[C@@H]1Br)OCN2: 69.1
FC(F)(F)O[C@@]12NCC[C@@]1(/N=C/[C@H]1CCNC[C@H]1Br)OCN2: 81.4